Bond lengths and angles, computed (gas phase, atoms numbered as in the SMILES, hydrogens last):

**C/N=C(/C)CCCO**

bond: length (Å)
C1-N2: 1.458
N2=C3: 1.275
C3-C4: 1.503
C3-C5: 1.512
C5-C6: 1.532
C6-C7: 1.512
C7-O8: 1.424
C1-H9: 1.087
C1-H10: 1.092
C1-H11: 1.091
C4-H12: 1.091
C4-H13: 1.091
C4-H14: 1.086
C5-H15: 1.086
C5-H16: 1.093
C6-H17: 1.091
C6-H18: 1.091
C7-H19: 1.095
C7-H20: 1.093
O8-H21: 0.958

angle: value (degrees)
C1-N2-C3: 119.4
N2-C3-C4: 117.6
N2-C3-C5: 126.5
C4-C3-C5: 116.0
C3-C5-C6: 112.8
C5-C6-C7: 113.0
C6-C7-O8: 107.8

**C#CCC/N=C(\COC(C)=O)OC**

bond: length (Å)
C1#C2: 1.206
C2-C3: 1.461
C3-C4: 1.531
C4-N5: 1.447
N5=C6: 1.264
C6-C7: 1.510
C7-O8: 1.433
O8-C9: 1.346
C9-C10: 1.498
C9=O11: 1.205
C6-O12: 1.349
O12-C13: 1.425
C1-H14: 1.062
C3-H15: 1.091
C3-H16: 1.090
C4-H17: 1.089
C4-H18: 1.091
C7-H19: 1.086
C7-H20: 1.083
C10-H21: 1.084
C10-H22: 1.088
C10-H23: 1.088
C13-H24: 1.085
C13-H25: 1.088
C13-H26: 1.088

angle: value (degrees)
C1-C2-C3: 178.4
C2-C3-C4: 112.3
C3-C4-N5: 110.2
C4-N5-C6: 121.0
N5-C6-C7: 130.1
N5-C6-O12: 120.8
C7-C6-O12: 109.0
C6-C7-O8: 111.6
C7-O8-C9: 114.9
O8-C9-C10: 110.9
O8-C9-O11: 123.3
C10-C9-O11: 125.8
C6-O12-C13: 115.4

**CS[C@H](C=O)O[C@@H]1CCCS[C@@H](S(C)(=O)=O)C1**

bond: length (Å)
C1-S2: 1.804
S2-C3: 1.828
C3-C4: 1.512
C4=O5: 1.203
C3-O6: 1.383
O6-C7: 1.425
C7-C8: 1.527
C8-C9: 1.523
C9-C10: 1.524
C10-S11: 1.805
S11-C12: 1.801
C12-S13: 1.806
S13-C14: 1.765
S13=O15: 1.437
S13=O16: 1.437
C12-C17: 1.531
C17-C7: 1.526
C1-H18: 1.087
C1-H19: 1.087
C1-H20: 1.086
C3-H21: 1.096
C4-H22: 1.103
C7-H23: 1.095
C8-H24: 1.093
C8-H25: 1.093
C9-H26: 1.093
C9-H27: 1.092
C10-H28: 1.090
C10-H29: 1.090
C12-H30: 1.090
C14-H31: 1.084
C14-H32: 1.088
C14-H33: 1.087
C17-H34: 1.091
C17-H35: 1.090

angle: value (degrees)
C1-S2-C3: 98.8
S2-C3-C4: 105.3
S2-C3-O6: 115.4
C4-C3-O6: 109.4
C3-C4-O5: 124.3
C3-O6-C7: 116.4
O6-C7-C8: 114.7
O6-C7-C17: 106.2
C8-C7-C17: 114.5
C7-C8-C9: 118.3
C8-C9-C10: 115.2
C9-C10-S11: 112.8
C10-S11-C12: 103.3
S11-C12-S13: 110.7

**O=C(CO)C[C@H](O)Br**

bond: length (Å)
O1=C2: 1.217
C2-C3: 1.502
C3-O4: 1.394
C2-C5: 1.509
C5-C6: 1.519
C6-O7: 1.364
C6-Br8: 2.004
C3-H9: 1.095
C3-H10: 1.097
O4-H11: 0.965
C5-H12: 1.094
C5-H13: 1.088
C6-H14: 1.083
O7-H15: 0.969

angle: value (degrees)
O1-C2-C3: 120.2
O1-C2-C5: 121.8
C3-C2-C5: 118.0
C2-C3-O4: 112.3
C2-C5-C6: 111.8
C5-C6-O7: 114.2
C5-C6-Br8: 106.9
O7-C6-Br8: 111.7

**C=C(C)C(=S)CC=O**

bond: length (Å)
C1=C2: 1.346
C2-C3: 1.499
C2-C4: 1.471
C4=S5: 1.634
C4-C6: 1.511
C6-C7: 1.516
C7=O8: 1.205
C1-H9: 1.079
C1-H10: 1.081
C3-H11: 1.089
C3-H12: 1.087
C3-H13: 1.089
C6-H14: 1.089
C6-H15: 1.087
C7-H16: 1.104

angle: value (degrees)
C1-C2-C3: 121.1
C1-C2-C4: 120.4
C3-C2-C4: 118.5
C2-C4-S5: 122.0
C2-C4-C6: 118.3
S5-C4-C6: 119.6
C4-C6-C7: 109.8
C6-C7-O8: 123.9

**CC(C)C(C)(C)c1nnsc1F**

bond: length (Å)
C1-C2: 1.526
C2-C3: 1.526
C2-C4: 1.554
C4-C5: 1.534
C4-C6: 1.528
C4-C7: 1.512
C7:N8: 1.371
N8:N9: 1.284
N9:S10: 1.690
S10:C11: 1.700
C11-F12: 1.324
C11:C7: 1.368
C1-H13: 1.090
C1-H14: 1.091
C1-H15: 1.088
C2-H16: 1.093
C3-H17: 1.090
C3-H18: 1.091
C3-H19: 1.090
C5-H20: 1.089
C5-H21: 1.088
C5-H22: 1.090
C6-H23: 1.090
C6-H24: 1.088
C6-H25: 1.089

angle: value (degrees)
C1-C2-C3: 109.5
C1-C2-C4: 113.3
C3-C2-C4: 112.6
C2-C4-C5: 110.3
C2-C4-C6: 112.2
C2-C4-C7: 107.4
C5-C4-C6: 108.6
C5-C4-C7: 107.0
C6-C4-C7: 111.2
C4-C7-N8: 118.4
C4-C7-C11: 130.9
N8-C7-C11: 110.7
C7-N8-N9: 116.0
N8-N9-S10: 111.6